A distorted molecule, calculated positions (Å), relaxed positions (Å), forces (eV/Å, ±0.009) and work on the way back, half of force times distance (eV). Atoms in the order of the SMILES, hydrogens last

C#C[C@@](O)(C[C@@H]1CO1)OC

Positions:
C1 1.314 0.532 2.998
C2 0.729 0.449 2.033
C3 -0.021 0.181 0.557
O4 -1.004 1.337 0.558
C5 0.907 0.190 -0.468
C6 0.307 -0.247 -1.726
C7 0.623 0.630 -2.781
O8 -0.610 0.712 -2.228
O9 -0.704 -1.107 0.496
C10 -1.659 -1.309 1.622
H11 1.981 0.631 3.774
H12 -1.081 1.345 -0.406
H13 1.693 -0.595 -0.137
H14 1.584 1.010 -0.553
H15 -0.009 -1.205 -1.904
H16 1.316 1.381 -3.001
H17 0.401 0.064 -4.024
H18 -2.193 -2.271 1.465
H19 -2.363 -0.521 1.478
H20 -1.100 -1.075 2.434

Relaxed positions:
C1 1.328 0.458 2.957
C2 0.709 0.341 1.931
C3 -0.001 0.159 0.648
O4 -0.880 1.240 0.511
C5 1.001 0.106 -0.507
C6 0.323 -0.207 -1.810
C7 0.576 0.596 -3.003
O8 -0.636 0.773 -2.260
O9 -0.673 -1.076 0.614
C10 -1.673 -1.224 1.614
H11 1.865 0.574 3.866
H12 -1.083 1.323 -0.430
H13 1.744 -0.662 -0.293
H14 1.504 1.072 -0.558
H15 -0.024 -1.223 -1.936
H16 1.271 1.423 -2.942
H17 0.436 0.159 -3.983
H18 -2.111 -2.204 1.457
H19 -2.437 -0.456 1.514
H20 -1.234 -1.173 2.611

Forces:
C1 4.262 0.671 6.528
C2 -6.370 -1.883 -10.892
C3 -3.806 1.155 7.962
O4 1.964 -2.589 -1.027
C5 4.574 -2.968 -0.885
C6 1.224 1.478 0.390
C7 -0.850 -3.324 -8.199
O8 -1.979 1.752 1.172
O9 0.392 1.255 0.793
C10 -0.671 0.300 -4.223
H11 0.692 0.158 1.327
H12 -0.836 0.825 -0.165
H13 -1.219 0.689 -0.674
H14 -0.396 1.188 -0.056
H15 -0.308 -2.192 -0.139
H16 0.811 1.389 0.934
H17 1.098 1.468 3.430
H18 1.035 0.522 0.485
H19 -0.832 0.460 0.197
H20 1.215 -0.351 3.043

Work:
C1 -0.129
C2 0.721
C3 0.312
O4 0.271
C5 0.357
C6 0.023
C7 0.987
O8 0.060
O9 0.072
C10 0.034
H11 0.016
H12 -0.006
H13 -0.002
H14 0.053
H15 0.024
H16 0.038
H17 0.159
H18 0.058
H19 0.049
H20 0.205

Sum of the work: 3.304 eV. Energy above the relaxed shape: 3.687 eV